## Conformers of O=C(O)CCC(=O)/N=C/c1ccc(F)cc1 (computed, isolated molecules, atoms numbered as in the SMILES, hydrogens last, ±0.4 kJ/mol)

{"conformer": "1", "shape": "O1-C2-O3-H17 -1°; O1-C2-C4-C5 4°; C2-C4-C5-C6 65°; C4-C5-C6-O7 24°; C5-C6-N8-C9 127°", "energy_above_the_lowest_kj_per_mol": 0.0}
{"conformer": "2", "shape": "O1-C2-O3-H17 -1°; O1-C2-C4-C5 18°; C2-C4-C5-C6 69°; C4-C5-C6-O7 2°; C5-C6-N8-C9 -142°", "energy_above_the_lowest_kj_per_mol": 4.5}
{"conformer": "3", "shape": "O1-C2-O3-H17 0°; O1-C2-C4-C5 10°; C2-C4-C5-C6 -60°; C4-C5-C6-O7 151°; C5-C6-N8-C9 132°", "energy_above_the_lowest_kj_per_mol": 4.9}
{"conformer": "4", "shape": "O1-C2-O3-H17 1°; O1-C2-C4-C5 -156°; C2-C4-C5-C6 60°; C4-C5-C6-O7 6°; C5-C6-N8-C9 141°", "energy_above_the_lowest_kj_per_mol": 8.3}
{"conformer": "5", "shape": "O1-C2-O3-H17 0°; O1-C2-C4-C5 0°; C2-C4-C5-C6 -180°; C4-C5-C6-O7 1°; C5-C6-N8-C9 179°", "energy_above_the_lowest_kj_per_mol": 9.2}